# Calculated geometry of O=C(O)[C@H](NS)OC(F)(F)F, C3H4F3NO3S (isolated molecules, Å, at the energy minimum)

Rotational constants (GHz): 0.994, 0.878, 0.541

15
C3H4F3NO3S
F 2.629 -1.378 0.442
F 2.346 0.755 0.367
N -0.790 0.771 -1.367
S 0.284 1.752 -2.225
H -1.258 0.061 -1.912
O -2.319 -1.135 -0.163
C -1.568 -0.474 0.498
C 1.751 -0.412 0.630
O 0.698 -0.643 -0.173
H 1.301 0.892 -2.421
H -0.106 1.144 0.540
C -0.404 0.314 -0.094
F 1.413 -0.387 1.921
H -2.354 -0.907 2.131
O -1.624 -0.352 1.826